# Acidities (calculated, isolated molecules, 298.15 K, ±1.8 kJ/mol)

## OC(S)C1CO1

ion formed: atom | deprotonation enthalpy (kJ/mol)
- OC([S-])C1CO1: S | 1422

## OC(S)CCl

- OC([S-])CCl: S | 1406

## OC(S)S

- OC([S-])S: S | 1409
- [O-]C(S)S: O | 1438

## OC(S)c1ccco1

- OC([S-])c1ccco1: S | 1425

## OC(S)c1ccncc1

- OC([S-])c1ccncc1: S | 1403